Geometry (computed, isolated molecules, Å, at the energy minimum)

22
C7H13ClSi
H -1.8759 -0.4406 -1.7426
C 0.9463 -1.4347 0.3376
H -1.5798 1.2856 -1.9505
H 4.0468 -1.8671 -0.4261
H 3.1186 -2.8485 -1.5712
H -2.4573 0.9960 2.2522
H 0.4489 2.0106 1.7689
C 1.9558 -1.6483 -0.2900
H -3.3122 0.1413 0.9669
H 1.2577 1.6521 0.2404
Si -0.9517 0.5591 0.3283
H -0.0319 2.8552 0.2974
H -2.9926 1.8670 0.8179
Cl 3.4061 -0.6450 -2.3237
H -0.1184 -0.9788 2.0911
H -0.2309 0.1470 -1.9928
C -1.1832 0.3697 -1.5101
C 3.1613 -1.8955 -1.0535
H -1.0376 -1.8614 0.8774
C -0.2883 -1.0788 1.0167
C -2.5776 0.9217 1.1706
C 0.2959 1.8934 0.6950

Structure: C[Si](C)(C)CC#CCCl